Conformers (calculated, gas phase, atoms numbered as in the SMILES, hydrogens last, machine-learned potential, ±0.4 kJ/mol)

C[C@H](O)N(C#N)C(=O)n1ncnn1:

{"conformer": "1", "shape": "C1-C2-O3-H18 168°; C1-C2-N4-C5 30°; C2-N4-C7-O8 -4°; N4-C7-N9-N10 155°; hydrogen bond O3-H···O8 2.29 Å", "delta_e_kj_per_mol": 0.00}
{"conformer": "2", "shape": "C1-C2-O3-H18 170°; C1-C2-N4-C5 34°; C2-N4-C7-O8 165°; N4-C7-N9-N10 -39°; hydrogen bond O3-H···N10 2.10 Å", "delta_e_kj_per_mol": 4.61}
{"conformer": "3", "shape": "C1-C2-O3-H18 -56°; C1-C2-N4-C5 -127°; C2-N4-C7-O8 5°; N4-C7-N9-N10 -153°; hydrogen bond O3-H···O8 2.18 Å", "delta_e_kj_per_mol": 8.82}
{"conformer": "4", "shape": "C1-C2-O3-H18 -44°; C1-C2-N4-C5 60°; C2-N4-C7-O8 1°; N4-C7-N9-N10 -31°", "delta_e_kj_per_mol": 8.93}
{"conformer": "5", "shape": "C1-C2-O3-H18 -53°; C1-C2-N4-C5 -90°; C2-N4-C7-O8 -5°; N4-C7-N9-N10 155°; hydrogen bond O3-H···O8 2.15 Å", "delta_e_kj_per_mol": 9.57}

C[C@H](O)N1C[C@](C(F)(F)F)(S(N)(=O)=O)C[C@H]1C#C[N+](=O)[O-]:

{"conformer": "1", "shape": "C1-C2-O3-H26 167°; C1-C2-N4-C5 -153°; C5-C6-C7-F8 -49°; C5-C6-S11-N12 -165°; C6-S11-N12-H29 -98°; hydrogen bond O3-H···O14 1.87 Å", "delta_e_kj_per_mol": 0.00}
{"conformer": "2", "shape": "C1-C2-O3-H26 -33°; C1-C2-N4-C5 -171°; C5-C6-C7-F8 46°; C5-C6-S11-N12 51°; C6-S11-N12-H29 104°", "delta_e_kj_per_mol": 7.61}
{"conformer": "3", "shape": "C1-C2-O3-H26 179°; C1-C2-N4-C5 51°; C5-C6-C7-F8 179°; C5-C6-S11-N12 -174°; C6-S11-N12-H29 -102°", "delta_e_kj_per_mol": 8.88}
{"conformer": "4", "shape": "C1-C2-O3-H26 -62°; C1-C2-N4-C5 -61°; C5-C6-C7-F8 178°; C5-C6-S11-N12 -175°; C6-S11-N12-H29 128°", "delta_e_kj_per_mol": 9.76}
{"conformer": "5", "shape": "C1-C2-O3-H26 -23°; C1-C2-N4-C5 -169°; C5-C6-C7-F8 170°; C5-C6-S11-N12 -65°; C6-S11-N12-H29 111°", "delta_e_kj_per_mol": 15.65}

C[C@H](O)N1C[C@](C(F)(F)F)(S(N)(=O)=O)C[C@@H]1C#C[N+](=O)[O-]:

{"conformer": "1", "shape": "C1-C2-O3-H26 56°; C1-C2-N4-C5 60°; C5-C6-C7-F8 -172°; C5-C6-S11-N12 -166°; C6-S11-N12-H29 130°", "delta_e_kj_per_mol": 0.00}
{"conformer": "2", "shape": "C1-C2-O3-H26 148°; C1-C2-N4-C5 58°; C5-C6-C7-F8 -49°; C5-C6-S11-N12 -166°; C6-S11-N12-H29 -101°", "delta_e_kj_per_mol": 0.79}
{"conformer": "3", "shape": "C1-C2-O3-H26 61°; C1-C2-N4-C5 60°; C5-C6-C7-F8 -63°; C5-C6-S11-N12 59°; C6-S11-N12-H29 101°", "delta_e_kj_per_mol": 4.81}
{"conformer": "4", "shape": "C1-C2-O3-H26 59°; C1-C2-N4-C5 60°; C5-C6-C7-F8 -53°; C5-C6-S11-N12 -51°; C6-S11-N12-H29 -116°", "delta_e_kj_per_mol": 6.30}
{"conformer": "5", "shape": "C1-C2-O3-H26 167°; C1-C2-N4-C5 -177°; C5-C6-C7-F8 45°; C5-C6-S11-N12 49°; C6-S11-N12-H29 -131°", "delta_e_kj_per_mol": 7.52}

C[C@H](O)N1C[C@@](C(F)(F)F)(S(N)(=O)=O)C[C@@H]1C#C[N+](=O)[O-]:

{"conformer": "1", "shape": "C1-C2-O3-H26 65°; C1-C2-N4-C5 62°; C5-C6-C7-F8 73°; C5-C6-S11-N12 -51°; C6-S11-N12-H29 128°", "delta_e_kj_per_mol": 0.00}
{"conformer": "2", "shape": "C1-C2-O3-H26 -38°; C1-C2-N4-C5 60°; C5-C6-C7-F8 -59°; C5-C6-S11-N12 176°; C6-S11-N12-H29 -128°", "delta_e_kj_per_mol": 3.05}
{"conformer": "3", "shape": "C1-C2-O3-H26 -60°; C1-C2-N4-C5 -53°; C5-C6-C7-F8 48°; C5-C6-S11-N12 167°; C6-S11-N12-H29 -132°", "delta_e_kj_per_mol": 4.73}
{"conformer": "4", "shape": "C1-C2-O3-H26 57°; C1-C2-N4-C5 61°; C5-C6-C7-F8 67°; C5-C6-S11-N12 65°; C6-S11-N12-H29 121°", "delta_e_kj_per_mol": 6.22}
{"conformer": "5", "shape": "C1-C2-O3-H26 -61°; C1-C2-N4-C5 -176°; C5-C6-C7-F8 72°; C5-C6-S11-N12 -53°; C6-S11-N12-H29 126°", "delta_e_kj_per_mol": 6.75}

C[C@H](O)N1C[C@H](O)[C@H]2[C@](C)(CC[C@]2(CCO)N(C)c2c[nH]nn2)C1:

{"conformer": "1", "shape": "C1-C2-O3-H29 -67°; C1-C2-N4-C5 -174°; C5-C6-O7-H33 -35°; C12-C13-C14-C15 -171°; C13-C14-C15-O16 -65°; C2 on N4 equatorial; O7 on C6 axial; C13 on C8 equatorial; C10 on C9 equatorial; C11 on C9 axial; hydrogen bond O7-H···N4 2.14 Å; hydrogen bond O16-H···N23 1.94 Å", "delta_e_kj_per_mol": 0.00}
{"conformer": "2", "shape": "C1-C2-O3-H29 169°; C1-C2-N4-C5 56°; C5-C6-O7-H33 164°; C12-C13-C14-C15 -56°; C13-C14-C15-O16 -60°", "delta_e_kj_per_mol": 17.62}
{"conformer": "3", "shape": "C1-C2-O3-H29 -178°; C1-C2-N4-C5 -75°; C5-C6-O7-H33 -37°; C12-C13-C14-C15 -65°; C13-C14-C15-O16 176°; C2 on N4 equatorial; O7 on C6 axial; C13 on C8 equatorial; C10 on C9 equatorial; C11 on C9 axial; hydrogen bond O7-H···N4 2.12 Å", "delta_e_kj_per_mol": 20.47}
{"conformer": "4", "shape": "C1-C2-O3-H29 -173°; C1-C2-N4-C5 49°; C5-C6-O7-H33 -171°; C12-C13-C14-C15 -154°; C13-C14-C15-O16 -79°; C2 on N4 equatorial; O7 on C6 equatorial; C13 on C8 axial; C10 on C9 axial; C11 on C9 equatorial; hydrogen bond O16-H···O7 1.81 Å", "delta_e_kj_per_mol": 24.16}
{"conformer": "5", "shape": "C1-C2-O3-H29 155°; C1-C2-N4-C5 179°; C5-C6-O7-H33 -33°; C12-C13-C14-C15 -178°; C13-C14-C15-O16 79°; C2 on N4 equatorial; O7 on C6 axial; C13 on C8 equatorial; C10 on C9 equatorial; C11 on C9 axial; hydrogen bond O7-H···N4 2.14 Å", "delta_e_kj_per_mol": 30.21}

C[C@H](O)NN(/C=N/O)c1nc2c([nH]1)OC[C@H]2C(F)(F)F:

{"conformer": "1", "shape": "C1-C2-O3-H25 -173°; C1-C2-N4-N5 -144°; C2-N4-N5-C6 120°; N4-N5-C6-N7 175°; C6-N7-O8-H28 178°; hydrogen bond O3-H···N10 1.88 Å; hydrogen bond N13-H···N7 1.97 Å", "delta_e_kj_per_mol": 0.00}
{"conformer": "2", "shape": "C1-C2-O3-H25 -74°; C1-C2-N4-N5 34°; C2-N4-N5-C6 -117°; N4-N5-C6-N7 -178°; C6-N7-O8-H28 180°; hydrogen bond O3-H···N10 1.90 Å; hydrogen bond N13-H···N7 1.97 Å", "delta_e_kj_per_mol": 1.90}
{"conformer": "3", "shape": "C1-C2-O3-H25 -59°; C1-C2-N4-N5 -162°; C2-N4-N5-C6 -103°; N4-N5-C6-N7 176°; C6-N7-O8-H28 176°; hydrogen bond N13-H···N7 2.02 Å", "delta_e_kj_per_mol": 8.42}
{"conformer": "4", "shape": "C1-C2-O3-H25 -59°; C1-C2-N4-N5 -61°; C2-N4-N5-C6 112°; N4-N5-C6-N7 -178°; C6-N7-O8-H28 -180°; hydrogen bond N13-H···N7 2.02 Å", "delta_e_kj_per_mol": 14.68}